Tautomers, calculated (gas phase, 298.15 K, ±0.018 eV)

tautomer A,tautomer B,ΔH (A to B) (eV),ΔG (A to B) (eV)
CP(C)CC(O)=CC=O,CP(C)CC(=O)C=CO,-0.030,-0.035
CP(C)C=C(O)C=CO,CP(C)CC(=O)C=CO,-0.671,-0.631
CP(C)C=C(O)CC=O,CP(C)CC(=O)C=CO,-0.492,-0.424
CP(C)CC(=O)CC=O,CP(C)CC(=O)C=CO,-0.221,-0.145
C=CC=C=CC(=C)O,C=CC=C=CC(C)=O,-0.486,-0.521